## Reaction thermochemistry, computed (isolated molecules, 298.15 K, from a machine-learned potential, ±0.7 kcal/mol)

| reaction | type | reaction enthalpy (kcal/mol) |
| --- | --- | --- |
| O=NOC1CCCC1Br → O=NOC1C=CCC1 + Br (hydrogen bromide) | loss of hydrogen bromide | 16.0 |
| O=NOC1CCCC1Br + Cl (hydrogen chloride) → O=NOC1CCCC1Cl + Br (hydrogen bromide) | exchange of bromine for chlorine | 2.0 |
| O=P(O)(O)C1CCCC1 + ClCl (chlorine) → O=P(O)(O)C1(Cl)CCCC1 + Cl (hydrogen chloride) | chlorination of a saturated carbon | -28.3 |
| O=P(O)(O)C1CCCC1 + ClCl (chlorine) → O=P(O)(O)C1CCC(Cl)C1 + Cl (hydrogen chloride) | chlorination of a saturated carbon | -32.1 |
| O=P(O)(O)C1CCCC1c1ccccc1 + ClCl (chlorine) → O=P(O)(O)C1CCCC1c1cccc(Cl)c1 + Cl (hydrogen chloride) | chlorination of the aromatic ring | -29.5 |
| O=P(O)(O)C1CCCC1c1ccccc1 + ClCl (chlorine) → O=P(O)(O)C1CCCC1c1ccccc1Cl + Cl (hydrogen chloride) | chlorination of the aromatic ring | -29.2 |
| O=P(O)(O)OC1CCCC1Cc1ccccc1 + ClCl (chlorine) → O=P(O)(O)OC1CCCC1Cc1ccc(Cl)cc1 + Cl (hydrogen chloride) | chlorination of the aromatic ring | -28.9 |
| O=P(O)(O)OC1CCCC1Cc1ccccc1 + ClCl (chlorine) → O=P(O)(O)OC1CCCC1Cc1ccccc1Cl + Cl (hydrogen chloride) | chlorination of the aromatic ring | -28.0 |
| O=P(O)(O)OC1CCCC1S + ClCl (chlorine) → O=P(O)(O)OC1CCCC1(S)Cl + Cl (hydrogen chloride) | chlorination of a saturated carbon | -26.6 |
| O=P(O)(O)OC1CCCC1S + ClCl (chlorine) → O=P(O)(O)OC1CCC(Cl)C1S + Cl (hydrogen chloride) | chlorination of a saturated carbon | -28.1 |
| O=S(=O)(O)OC1CCCC1Cc1ccccc1 + ClCl (chlorine) → O=S(=O)(O)OC1CC(Cl)CC1Cc1ccccc1 + Cl (hydrogen chloride) | chlorination of a saturated carbon | -30.2 |
| O=S(=O)(O)OC1CCCC1Cc1ccccc1 + ClCl (chlorine) → O=S(=O)(O)OC1CCCC1Cc1cccc(Cl)c1 + Cl (hydrogen chloride) | chlorination of the aromatic ring | -28.7 |
| O=S(=O)(O)OC1CCCC1c1ccccc1 + ClCl (chlorine) → O=S(=O)(O)OC1CCCC1c1ccccc1Cl + Cl (hydrogen chloride) | chlorination of the aromatic ring | -28.1 |
| O=S(=O)(O)OC1CCCC1c1ccccc1 + ClCl (chlorine) → O=S(=O)(O)OC1(Cl)CCCC1c1ccccc1 + Cl (hydrogen chloride) | chlorination of a saturated carbon | -26.3 |
| O=[N+]([O-])C1CCCC1C(F)(F)F + 3 [H][H] (hydrogen) → NC1CCCC1C(F)(F)F + 2 O (water) | reduction of the nitro group with hydrogen | -104.6 |
| O=[N+]([O-])C1CCCC1C(F)(F)F + ClCl (chlorine) → O=[N+]([O-])C1CCC(Cl)C1C(F)(F)F + Cl (hydrogen chloride) | chlorination of a saturated carbon | -27.5 |
| O=[N+]([O-])C1CCCC1S + 3 [H][H] (hydrogen) → NC1CCCC1S + 2 O (water) | reduction of the nitro group with hydrogen | -104.3 |
| O=[N+]([O-])C1CCCC1S + ClCl (chlorine) → O=[N+]([O-])C1(Cl)CCCC1S + Cl (hydrogen chloride) | chlorination of a saturated carbon | -26.3 |
| O=[N+]([O-])C1CCCC1[N+](=O)[O-] + ClCl (chlorine) → O=[N+]([O-])C1CC(Cl)CC1[N+](=O)[O-] + Cl (hydrogen chloride) | chlorination of a saturated carbon | -28.2 |
| O=[N+]([O-])C1CCCC1[N+](=O)[O-] + ClCl (chlorine) → O=[N+]([O-])C1CCC(Cl)C1[N+](=O)[O-] + Cl (hydrogen chloride) | chlorination of a saturated carbon | -27.8 |
| O=[N+]([O-])C1CCCC1c1ccccc1 + ClCl (chlorine) → O=[N+]([O-])C1CCCC1(Cl)c1ccccc1 + Cl (hydrogen chloride) | chlorination of a saturated carbon | -29.1 |
| O=[N+]([O-])C1CCCC1c1ccccc1 + O[N+](=O)[O-] (nitric acid) → O=[N+]([O-])c1cccc(C2CCCC2[N+](=O)[O-])c1 + O (water) | nitration of the aromatic ring with nitric acid | -30.4 |
| O=[N+]([O-])NC1CCCC1Cl + ClCl (chlorine) → O=[N+]([O-])NC1CC(Cl)CC1Cl + Cl (hydrogen chloride) | chlorination of a saturated carbon | -29.1 |
| O=[N+]([O-])NC1CCCC1Cl + O (water) → O=[N+]([O-])NC1CCCC1O + Cl (hydrogen chloride) | exchange of chlorine for hydroxyl | 4.5 |